Isomers, computed (isolated molecules, 298.15 K)

C7H10N2O2 (±0.5 kcal/mol)

isomer	relative enthalpy (kcal/mol)
C/N=C(/CCC#N)CC(=O)O	0.0
C/N=C(/CCC#N)C(=O)OC	13.9

C5H10N2O4 (±0.5 kcal/mol)

isomer	relative enthalpy (kcal/mol)
CC(=O)NCNC(=O)OCO	0.0
NCCOC(=O)[C@@H](O)C(N)=O	12.5
CC(=O)NN(CCO)C(=O)O	22.3
CN(CCO)C(=O)C[N+](=O)[O-]	92.5

C11H13NO2 (±0.2 kcal/mol)

isomer	relative enthalpy (kcal/mol)
CO[C@@H]1CC[C@H](c2ccncc2)C1=O	0.0
CO[C@@H]1CC[C@@H](c2ccncc2)C1=O	0.9

C10H16N4O3S (±0.3 kcal/mol)

isomer	relative enthalpy (kcal/mol)
CS[C@@]1(/C(=N\O)C(N)=O)C[C@@H]2CN[C@@H]2CN1C=O	0.0
CS[C@@]1(/C(=N/O)C(N)=O)C[C@H]2CN[C@H]2CN1C=O	0.0
CS[C@@]1(/C(=N/O)C(N)=O)C[C@@H]2CN[C@@H]2CN1C=O	1.5
CS[C@@]1(/C(=N/O)C(N)=O)C[C@H]2CN[C@@H]2CN1C=O	13.0

C17H21N3O (±0.9 kcal/mol)

isomer	relative enthalpy (kcal/mol)
O=C(Nc1ccc2ncccc2c1)NC1CCCCCC1	0.0
O=C(C[C@@H]1CCN[C@@H]2CCC[C@@H]12)c1ccc2[nH]cnc2c1	12.0
Cc1ccc(NC(=O)[C@@H]2CCCCc3n[nH]cc3C2)cc1	15.3
CC[C@@H]1Cc2[nH]nc(CCc3ccccc3C(N)=O)c2C1	16.0
c1ccc(CN[C@@H]2NCC[C@H](Cc3ccccn3)O2)cc1	27.6
c1cnc2cncc(CN[C@@H]3CC[C@@H]4CCCO[C@@H]43)c2c1	30.7
CN(c1ccc2ccncc2c1)[C@@H]1CCC[C@H]2OCN[C@@H]12	34.6
CN(C)[C@@H]1CNC[C@@H](C(=O)c2cccc3ncccc23)C1	35.0
CCOc1cnnc(C[C@@H]2CC(C)(C)c3ccccc32)n1	35.2
CC(=O)[C@@H]1c2c(cnc3cnncc23)C[C@@]1(C)C(C)(C)C	38.3
c1cc2ncc(OC[C@@H]3CC[C@@H]4CCCC[C@H]43)cc2nn1	45.7
C(=N\c1nccc2cocc12)/[C@@H]1CCC[C@@H]2NCC[C@@H]2C1	55.3

C15H15NO (±0.3 kcal/mol)

isomer	relative enthalpy (kcal/mol)
Cc1ccc([C@@H]2N[C@H]2Oc2ccccc2)cc1	0.0
Cc1ccc([C@@H]2N[C@@H]2Oc2ccccc2)cc1	2.0